Conformers of C=C[C@@H](CN)Cc1ccc(C#N)cc1, computed (isolated molecules, atoms numbered as in the SMILES, hydrogens last, from a machine-learned potential, ±0.4 kJ/mol)

conformer	shape	relative energy (kJ/mol)
1	C1-C2-C3-C4 -117°; C2-C3-C4-N5 69°; C3-C4-N5-H21 -63°; C2-C3-C6-C7 175°; C3-C6-C7-C8 -80°	0.00
2	C1-C2-C3-C4 118°; C2-C3-C4-N5 -63°; C3-C4-N5-H21 55°; C2-C3-C6-C7 65°; C3-C6-C7-C8 -96°	2.97
3	C1-C2-C3-C4 112°; C2-C3-C4-N5 -65°; C3-C4-N5-H21 -179°; C2-C3-C6-C7 175°; C3-C6-C7-C8 109°	3.23
4	C1-C2-C3-C4 122°; C2-C3-C4-N5 -174°; C3-C4-N5-H21 -169°; C2-C3-C6-C7 69°; C3-C6-C7-C8 79°	3.51
5	C1-C2-C3-C4 -10°; C2-C3-C4-N5 -177°; C3-C4-N5-H21 65°; C2-C3-C6-C7 -69°; C3-C6-C7-C8 87°	4.08